Geometry and vibrations of C=Cc1cncc(CO)c1, C8H9NO, computed (isolated molecules, Å, at the energy minimum)

Harmonic vibrations (cm^-1): 33, 41, 129, 185, 218, 288, 309, 394, 426, 450, 489, 564, 622, 686, 732, 740, 902, 930, 944, 956, 971, 995, 1017, 1042, 1068, 1078, 1173, 1187, 1208, 1263, 1289, 1331, 1348, 1379, 1421, 1448, 1475, 1493, 1515, 1616, 1646, 1683, 3029, 3096, 3154, 3157, 3160, 3162, 3188, 3248, 3835
Zero-point energy: 96.8 kcal/mol
Entropy at 298.15 K (vibrations below 60 cm^-1 counted as 60): 401.3 J/(mol K)
Rotational constants (GHz): 1.953, 1.028, 0.692

19
C=Cc1cncc(CO)c1 C8H9NO
C -1.0417 -0.4828 -0.4000
C -2.1179 -0.1252 -1.3301
H 0.3231 1.1307 -0.8555
H 1.6565 2.1303 1.6983
H -1.3646 1.6960 -2.1124
C 0.1400 0.2430 -0.2647
H -2.9470 -0.8224 -1.3670
H 2.9518 0.1669 1.6542
H -2.0892 -2.2133 0.3273
H -2.9952 1.1376 -2.7637
C 0.8336 -1.3160 1.4006
C 2.3960 0.5723 0.8046
N -0.2841 -2.0366 1.2898
C 1.1010 -0.1763 0.6460
O 2.2107 1.9734 0.9310
H 3.0130 0.4453 -0.0837
C -2.1566 0.9603 -2.1077
C -1.1868 -1.6176 0.4052
H 1.5573 -1.6658 2.1278